Bond strengths (calculated, isolated molecules, 298.15 K, from a machine-learned potential, ±0.5 kcal/mol)

COC1CCCCC1[N+](=O)[O-]:

bond: radicals formed, bond dissociation enthalpy (kcal/mol)
C-N: COC1[CH]CCCC1 + O=[N+][O-], 63.4
C-O: [CH3] + [O]C1CCCCC1[N+](=O)[O-], 85.2
C-O: C[O] + O=[N+]([O-])C1[CH]CCCC1, 86.9
C-H: CO[C]1CCCCC1[N+](=O)[O-] + [H], 94.5
C-H: COC1CCCC[C]1[N+](=O)[O-] + [H], 95.8
C-H: [CH2]OC1CCCCC1[N+](=O)[O-] + [H], 96.2
C-H: COC1C[CH]CCC1[N+](=O)[O-] + [H], 99.4
C-H: COC1CC[CH]CC1[N+](=O)[O-] + [H], 99.5
C-H: COC1[CH]CCCC1[N+](=O)[O-] + [H], 100.0
C-H: COC1CCC[CH]C1[N+](=O)[O-] + [H], 100.9

CS(=O)(=O)C1CCCCC1C(=O)O:

C-S: [CH3] + O=C(O)C1CCCCC1[S](=O)=O, 70.7
C-S: C[S](=O)=O + O=C(O)C1[CH]CCCC1, 72.1
C-H: CS(=O)(=O)C1CCCC[C]1C(=O)O + [H], 89.3
C-C: CS(=O)(=O)C1[CH]CCCC1 + O=[C]O, 91.7
C-H: CS(=O)(=O)[C]1CCCCC1C(=O)O + [H], 96.7
C-H: CS(=O)(=O)C1C[CH]CCC1C(=O)O + [H], 99.5
C-H: CS(=O)(=O)C1CC[CH]CC1C(=O)O + [H], 99.6
C-H: CS(=O)(=O)C1CCC[CH]C1C(=O)O + [H], 100.0
C-H: CS(=O)(=O)C1[CH]CCCC1C(=O)O + [H], 100.5
C-H: [CH2]S(=O)(=O)C1CCCCC1C(=O)O + [H], 104.6
C-O: CS(=O)(=O)C1CCCCC1[C]=O + [OH], 110.3
O-H: CS(=O)(=O)C1CCCCC1C([O])=O + [H], 110.8